Conformers, calculated (gas phase, atoms numbered as in the SMILES, hydrogens last, ±0.1 kcal/mol)

**FC(F)(F)Oc1cccc([SiH3])c1**

conformer,shape,energy above the lowest (kcal/mol)
1,F1-C2-O5-C6 -180°; C2-O5-C6-C7 -1°,0.00
2,F1-C2-O5-C6 -179°; C2-O5-C6-C7 179°,0.01

**FC(F)(F)O[C@H]1C[N@]1C(F)(F)F**

conformer,shape,energy above the lowest (kcal/mol)
1,F1-C2-O5-C6 58°; C2-O5-C6-C7 -164°; C7-N8-C9-F10 -153°,0.00
2,F1-C2-O5-C6 58°; C2-O5-C6-C7 89°; C7-N8-C9-F10 -32°,0.69